Calculated forces (±0.9 kJ/mol/Å), one bond to hydrogen stretched or pressed. Atoms in the order of the SMILES, hydrogens last

molecule,bond,relaxed length (Å),length (Å),"force on H, away from its neighbour (kJ/mol/Å)",energy above the relaxed shape (kJ/mol)
CP(C)CC(=O)C(=O)CC1CCC1,C9–H22,1.093,0.963,600.1,34.4